Reaction thermochemistry, computed (isolated molecules, 298.15 K, ±2 kJ/mol)

reaction	type	ΔH (kJ/mol)
C#CC1C=COC1 + ClCl = C#CC1C=COC1Cl + Cl	chlorination of a saturated carbon	-133
C#CC1C=COC1 + Br = C#CC1COCC1Br	addition of hydrogen bromide to the C=C bond	-55
C#CC1C=COC1 + Cl = C#CC1COCC1Cl	addition of hydrogen chloride to the C=C bond	-48
C#CC1C=COC1 + O = C#CC1COC(O)C1	addition of water to the C=C bond	-71
C#CCC1C=COC1 + Cl = C#CCC1COCC1Cl	addition of hydrogen chloride to the C=C bond	-44
C#CCC1C=COC1 + [H][H] = C=CCC1C=COC1	hydrogenation of the C#C bond to C=C	-165
C#CCC1C=COC1 + [H][H] = C#CCC1CCOC1	hydrogenation of the C=C bond	-104
C#CCC1C=COC1 + ClCl = C#CC(Cl)C1C=COC1 + Cl	chlorination of a saturated carbon	-112